**Tautomers (calculated, isolated molecules, 298.15 K, from a machine-learned potential, ±1.9 kJ/mol)**

tautomer A: tautomer B | ΔH (A to B) (kJ/mol) | ΔG (A to B) (kJ/mol)
- CS(=O)(=O)c1cc(F)n[nH]1: CS(=O)(=O)c1cc(F)[nH]n1 | 15.7 | 15.6